## Conformers of CN(C)[C@@H]1CSC[C@@H]1SCn1ccc(S(C)(=O)=O)n1 (computed, gas phase, atoms numbered as in the SMILES, hydrogens last, machine-learned potential, ±0.4 kJ/mol)

{"conformer": "1", "shape": "C1-N2-C4-C5 177°; C7-C8-S9-C10 78°; C8-S9-C10-N11 72°; S9-C10-N11-C12 78°; C13-C14-S15-C16 -124°", "energy_above_the_lowest_kj_per_mol": 0.0}
{"conformer": "2", "shape": "C1-N2-C4-C5 177°; C7-C8-S9-C10 75°; C8-S9-C10-N11 75°; S9-C10-N11-C12 86°; C13-C14-S15-C16 -116°", "energy_above_the_lowest_kj_per_mol": 0.0}
{"conformer": "3", "shape": "C1-N2-C4-C5 -176°; C7-C8-S9-C10 -52°; C8-S9-C10-N11 -82°; S9-C10-N11-C12 -30°; C13-C14-S15-C16 134°", "energy_above_the_lowest_kj_per_mol": 8.0}
{"conformer": "4", "shape": "C1-N2-C4-C5 -43°; C7-C8-S9-C10 159°; C8-S9-C10-N11 -60°; S9-C10-N11-C12 138°; C13-C14-S15-C16 133°", "energy_above_the_lowest_kj_per_mol": 8.6}
{"conformer": "5", "shape": "C1-N2-C4-C5 41°; C7-C8-S9-C10 -59°; C8-S9-C10-N11 76°; S9-C10-N11-C12 53°; C13-C14-S15-C16 120°", "energy_above_the_lowest_kj_per_mol": 9.6}